Computed bond lengths and angles (isolated molecules, atoms numbered as in the SMILES, hydrogens last)

C/C=C/[C@H]1C[C@@H]1[N+](=O)[O-]

bond: length (Å)
- C1-C2: 1.494
- C2=C3: 1.333
- C3-C4: 1.481
- C4-C5: 1.493
- C5-C6: 1.500
- C6-N7: 1.462
- N7=O8: 1.223
- N7-O9: 1.222
- C6-C4: 1.509

angle: value (degrees)
- C1-C2-C3: 124.3
- C2-C3-C4: 124.7
- C3-C4-C5: 122.4
- C3-C4-C6: 118.4
- C5-C4-C6: 59.9
- C4-C5-C6: 60.6
- C5-C6-N7: 117.4
- C5-C6-C4: 59.5
- N7-C6-C4: 117.5
- C6-N7-O8: 118.1
- C6-N7-O9: 116.7
- O8-N7-O9: 125.2

C/C=C\[C@H]1C[C@@H]1[N+](=O)[O-]

bond: length (Å)
- C1-C2: 1.495
- C2=C3: 1.336
- C3-C4: 1.488
- C4-C5: 1.496
- C5-C6: 1.498
- C6-N7: 1.462
- N7=O8: 1.223
- N7-O9: 1.223
- C6-C4: 1.507

angle: value (degrees)
- C1-C2-C3: 125.9
- C2-C3-C4: 124.7
- C3-C4-C5: 120.3
- C3-C4-C6: 118.6
- C5-C4-C6: 59.8
- C4-C5-C6: 60.4
- C5-C6-N7: 117.7
- C5-C6-C4: 59.7
- N7-C6-C4: 117.1
- C6-N7-O8: 116.7
- C6-N7-O9: 118.2
- O8-N7-O9: 125.2

C/C=C/[C@H]1C[C@@H]1c1ccc(F)cc1

bond: length (Å)
- C1-C2: 1.495
- C2=C3: 1.334
- C3-C4: 1.472
- C4-C5: 1.511
- C5-C6: 1.498
- C6-C7: 1.490
- C7:C8: 1.394
- C8:C9: 1.392
- C9:C10: 1.381
- C10-F11: 1.345
- C10:C12: 1.383
- C12:C13: 1.389
- C6-C4: 1.512
- C13:C7: 1.396

angle: value (degrees)
- C1-C2-C3: 124.3
- C2-C3-C4: 124.7
- C3-C4-C5: 119.7
- C3-C4-C6: 119.4
- C5-C4-C6: 59.4
- C4-C5-C6: 60.3
- C5-C6-C7: 120.7
- C5-C6-C4: 60.2
- C7-C6-C4: 119.7
- C6-C7-C8: 121.3
- C6-C7-C13: 120.1
- C8-C7-C13: 118.6
- C7-C8-C9: 121.2
- C8-C9-C10: 118.4

C/C=C\[C@H]1C[C@@H]1c1ccc(F)cc1

bond: length (Å)
- C1-C2: 1.496
- C2=C3: 1.337
- C3-C4: 1.473
- C4-C5: 1.504
- C5-C6: 1.502
- C6-C7: 1.483
- C7:C8: 1.397
- C8:C9: 1.389
- C9:C10: 1.383
- C10-F11: 1.345
- C10:C12: 1.381
- C12:C13: 1.391
- C6-C4: 1.521
- C13:C7: 1.395

angle: value (degrees)
- C1-C2-C3: 126.8
- C2-C3-C4: 126.9
- C3-C4-C5: 119.3
- C3-C4-C6: 118.5
- C5-C4-C6: 59.5
- C4-C5-C6: 60.8
- C5-C6-C7: 121.7
- C5-C6-C4: 59.7
- C7-C6-C4: 119.9
- C6-C7-C8: 122.2
- C6-C7-C13: 119.6
- C8-C7-C13: 118.2
- C7-C8-C9: 121.2
- C8-C9-C10: 118.7

C/C=C/[C@H]1C[C@@H]1c1ccc([N+](=O)[O-])cc1

bond: length (Å)
- C1-C2: 1.495
- C2=C3: 1.334
- C3-C4: 1.481
- C4-C5: 1.492
- C5-C6: 1.511
- C6-C7: 1.478
- C7:C8: 1.399
- C8:C9: 1.386
- C9:C10: 1.387
- C10-N11: 1.465
- N11=O12: 1.223
- N11-O13: 1.223
- C10:C14: 1.385
- C14:C15: 1.387
- C6-C4: 1.521
- C15:C7: 1.397

angle: value (degrees)
- C1-C2-C3: 124.3
- C2-C3-C4: 125.2
- C3-C4-C5: 121.9
- C3-C4-C6: 119.3
- C5-C4-C6: 60.2
- C4-C5-C6: 60.9
- C5-C6-C7: 121.0
- C5-C6-C4: 58.9
- C7-C6-C4: 120.7
- C6-C7-C8: 122.0
- C6-C7-C15: 119.5
- C8-C7-C15: 118.5
- C7-C8-C9: 121.1
- C8-C9-C10: 118.7

C/C=C\[C@H]1C[C@H]1c1ccc([N+](=O)[O-])cc1

bond: length (Å)
- C1-C2: 1.496
- C2=C3: 1.337
- C3-C4: 1.474
- C4-C5: 1.510
- C5-C6: 1.496
- C6-C7: 1.488
- C7:C8: 1.398
- C8:C9: 1.386
- C9:C10: 1.387
- C10-N11: 1.467
- N11=O12: 1.222
- N11-O13: 1.222
- C10:C14: 1.385
- C14:C15: 1.390
- C6-C4: 1.522
- C15:C7: 1.394

angle: value (degrees)
- C1-C2-C3: 127.1
- C2-C3-C4: 126.7
- C3-C4-C5: 118.8
- C3-C4-C6: 119.3
- C5-C4-C6: 59.1
- C4-C5-C6: 60.8
- C5-C6-C7: 121.5
- C5-C6-C4: 60.1
- C7-C6-C4: 120.3
- C6-C7-C8: 119.5
- C6-C7-C15: 121.6
- C8-C7-C15: 118.9
- C7-C8-C9: 121.0
- C8-C9-C10: 118.4